## Computed reaction enthalpies from bond strengths (gas phase, 298.15 K, bond dissociation enthalpies in kJ/mol, machine-learned potential, ±2 kJ/mol)

C=C(C=CCl)C(F)F + S (hydrogen sulfide) → C=C(C=CS)C(F)F + Cl (hydrogen chloride): ΔH -18.6 kJ/mol
  broken: C-Cl in C=C(C=CCl)C(F)F 398.0, S-H in S (hydrogen sulfide) 380.5
  formed: C-S in C=C(C=CS)C(F)F 366.0, Cl-H in Cl (hydrogen chloride) 431.1

C=C(C=CCl)CCl + [H][H] (hydrogen) → C=C(C)C=CCl + Cl (hydrogen chloride): ΔH -75.4 kJ/mol
  broken: C-Cl in C=C(C=CCl)CCl 301.4, H-H in [H][H] (hydrogen) 435.4
  formed: C-H in C=C(C)C=CCl 381.1, Cl-H in Cl (hydrogen chloride) 431.1

C=C(C=CF)C(C)(C)C + CCl (chloromethane) → CC (ethane) + C=C(C=CF)C(C)(C)Cl: ΔH -15.5 kJ/mol
  broken: C-C in C=C(C=CF)C(C)(C)C 313.1, C-Cl in CCl (chloromethane) 349.7
  formed: C-C in CC (ethane) 376.5, C-Cl in C=C(C=CF)C(C)(C)Cl 301.8

C=C(C=CS)CCl + C (methane) → CCl (chloromethane) + C=C(C)C=CS: ΔH 9.8 kJ/mol
  broken: Cl-C in C=C(C=CS)CCl 302.4, C-H in C (methane) 438.0
  formed: Cl-C in CCl (chloromethane) 349.7, C-H in C=C(C)C=CS 380.9